# Computed conformers (isolated molecules, atoms numbered as in the SMILES, hydrogens last, from a machine-learned potential, ±0.1 kcal/mol)

## F[C@H]1CCC[C@@H](S)C1

{"conformer": "1", "shape": "C5-C6-S7-H17 63°; F1 on C2 equatorial; S7 on C6 equatorial", "delta_e_kcal_per_mol": 0.00}
{"conformer": "2", "shape": "C5-C6-S7-H17 -179°; F1 on C2 equatorial; S7 on C6 equatorial", "delta_e_kcal_per_mol": 0.27}
{"conformer": "3", "shape": "C5-C6-S7-H17 77°; F1 on C2 axial; S7 on C6 axial", "delta_e_kcal_per_mol": 1.43}
{"conformer": "4", "shape": "C5-C6-S7-H17 -75°; F1 on C2 axial; S7 on C6 axial", "delta_e_kcal_per_mol": 2.31}

## N#C[C@H]1CCC[C@@H](C#N)C1

{"conformer": "1", "shape": "C2 on C3 equatorial; C8 on C7 equatorial", "delta_e_kcal_per_mol": 0.00}
{"conformer": "2", "shape": "C2 on C3 axial; C8 on C7 axial", "delta_e_kcal_per_mol": 2.51}
{"conformer": "3", "shape": "differs in other angles", "delta_e_kcal_per_mol": 7.52}